# Electron affinities of radicals, computed (isolated molecules, 298.15 K, ±0.5 kcal/mol)

radical: anion; electron affinity (kcal/mol)
CC(=O)[C](C(=O)O)C(=O)O: CC(=O)[C-](C(=O)O)C(=O)O; 96.8
CC(=O)C(C([O])=O)C(=O)O: CC(=O)C(C(=O)[O-])C(=O)O; 113.7